## Bond dissociation enthalpies (computed, isolated molecules, 298.15 K, from a machine-learned potential, ±2 kJ/mol)

### C#CC1CCC(N(C)C)C1

| bond | radicals formed | bond dissociation enthalpy (kJ/mol) |
| --- | --- | --- |
| C-N | C#CC1C[CH]CC1 + C[N]C | 320.6 |
| C-N | C#CC1CCC([N]C)C1 + methyl radical, [CH3] | 326.3 |
| C-H | C#C[C]1CCC(N(C)C)C1 + hydrogen atom, [H] | 353.9 |
| C-H | C#CC1CC[C](N(C)C)C1 + hydrogen atom, [H] | 376.4 |
| C-H | C#CC1CCC(N([CH2])C)C1 + hydrogen atom, [H] | 389.2 |
| C-H | C#CC1[CH]CC(N(C)C)C1 + hydrogen atom, [H] | 408.0 |
| C-H | C#CC1C[CH]C(N(C)C)C1 + hydrogen atom, [H] | 409.4 |
| C-H | C#CC1[CH]C(N(C)C)CC1 + hydrogen atom, [H] | 413.2 |
| C-C | [C]#C + CN(C)C1C[CH]CC1 | 509.0 |
| C-H | [C]#CC1CCC(N(C)C)C1 + hydrogen atom, [H] | 557.2 |

### COc1ccc(S(C)(=O)=O)[nH]1

| bond | radicals formed | bond dissociation enthalpy (kJ/mol) |
| --- | --- | --- |
| C-O | methyl radical, [CH3] + CS(=O)(=O)c1ccc([O])[nH]1 | 214.8 |
| C-S | COc1ccc([S](=O)=O)[nH]1 + methyl radical, [CH3] | 299.6 |
| N-H | COC1=CC=C(S(C)(=O)=O)[N]1 + hydrogen atom, [H] | 353.7 |
| C-S | COc1cc[c][nH]1 + C[S](=O)=O | 386.1 |
| C-H | [CH2]Oc1ccc(S(C)(=O)=O)[nH]1 + hydrogen atom, [H] | 414.4 |
| C-H | [CH2]S(=O)(=O)c1ccc(OC)[nH]1 + hydrogen atom, [H] | 430.8 |
| C-O | methoxy radical, C[O] + CS(=O)(=O)c1cc[c][nH]1 | 452.7 |
| C-H | COc1[c]cc(S(C)(=O)=O)[nH]1 + hydrogen atom, [H] | 503.1 |
| C-H | COc1c[c]c(S(C)(=O)=O)[nH]1 + hydrogen atom, [H] | 503.8 |

### FC(F)(F)c1cocc1Cc1ccccc1

| bond | radicals formed | bond dissociation enthalpy (kJ/mol) |
| --- | --- | --- |
| C-H | FC(F)(F)c1cocc1[CH]c1ccccc1 + hydrogen atom, [H] | 345.7 |
| C-C | [CH2]c1cocc1C(F)(F)F + phenyl radical, [c]1ccccc1 | 384.2 |
| C-C | FC(F)(F)c1[c]coc1 + benzyl radical, [CH2]c1ccccc1 | 416.1 |
| C-H | FC(F)(F)c1cocc1Cc1[c]cccc1 + hydrogen atom, [H] | 469.1 |
| C-H | FC(F)(F)c1cocc1Cc1cc[c]cc1 + hydrogen atom, [H] | 469.6 |
| C-H | FC(F)(F)c1cocc1Cc1c[c]ccc1 + hydrogen atom, [H] | 471.0 |
| C-C | F[C](F)F + [c]1cocc1Cc1ccccc1 | 490.6 |
| C-H | FC(F)(F)c1[c]occ1Cc1ccccc1 + hydrogen atom, [H] | 502.0 |
| C-H | FC(F)(F)c1co[c]c1Cc1ccccc1 + hydrogen atom, [H] | 505.1 |
| C-F | fluorine atom, [F] + F[C](F)c1cocc1Cc1ccccc1 | 505.6 |

### CSc1cc(C)[nH]n1

| bond | radicals formed | bond dissociation enthalpy (kJ/mol) |
| --- | --- | --- |
| C-S | methyl radical, [CH3] + Cc1cc([S])n[nH]1 | 284.6 |
| C-H | [CH2]c1cc(SC)n[nH]1 + hydrogen atom, [H] | 376.4 |
| C-S | C[S] + Cc1c[c]n[nH]1 | 382.0 |
| C-H | [CH2]Sc1cc(C)[nH]n1 + hydrogen atom, [H] | 396.3 |
| N-H | CSC1=N[N]C(C)=C1 + hydrogen atom, [H] | 398.9 |
| C-C | CSc1c[c][nH]n1 + methyl radical, [CH3] | 465.2 |
| C-H | CSc1[c]c(C)[nH]n1 + hydrogen atom, [H] | 506.6 |

### CC(C)(S)CS

| bond | radicals formed | bond dissociation enthalpy (kJ/mol) |
| --- | --- | --- |
| C-S | C[C](C)CS + sulfanyl radical, [SH] | 300.4 |
| C-S | [CH2]C(C)(C)S + sulfanyl radical, [SH] | 311.3 |
| C-C | C[C](C)S + [CH2]S | 325.4 |
| C-C | methyl radical, [CH3] + C[C](S)CS | 346.1 |
| S-H | CC(C)(S)C[S] + hydrogen atom, [H] | 363.5 |
| S-H | CC(C)([S])CS + hydrogen atom, [H] | 368.5 |
| C-H | CC(C)(S)[CH]S + hydrogen atom, [H] | 391.3 |
| C-H | [CH2]C(C)(S)CS + hydrogen atom, [H] | 425.6 |